## Enthalpies of isomers, calculated (gas phase, 298.15 K)

### C10H10FNO (±0.02 eV)

{"isomer": "C/N=C(\\CC=O)c1ccc(F)cc1", "enthalpy_above_the_lowest_of_these_ev": 0.680}
{"isomer": "COC[C@H](C#N)c1ccc(F)cc1", "enthalpy_above_the_lowest_of_these_ev": 0.649}
{"isomer": "COc1ccc([C@H](C#N)CF)cc1", "enthalpy_above_the_lowest_of_these_ev": 0.591}
{"isomer": "COC[C@H](F)c1ccc(C#N)cc1", "enthalpy_above_the_lowest_of_these_ev": 0.584}
{"isomer": "N#C[C@H](CF)COc1ccccc1", "enthalpy_above_the_lowest_of_these_ev": 0.579}
{"isomer": "O=C(Cc1ccccc1)/N=C\\CF", "enthalpy_above_the_lowest_of_these_ev": 0.359}
{"isomer": "N#CCC[C@H](F)Oc1ccccc1", "enthalpy_above_the_lowest_of_these_ev": 0.072}
{"isomer": "N#Cc1ccc(C[C@H](F)CO)cc1", "enthalpy_above_the_lowest_of_these_ev": 0.000}

### C14H17N3O4S (±0.04 eV)

{"isomer": "C[C@H]1CN[C@H](OC(=O)[C@H]2[C@@H]3CS[C@@H]32)[C@@H]1NC(=O)c1ccno1", "enthalpy_above_the_lowest_of_these_ev": 0.346}
{"isomer": "CS(=O)(=O)c1nc(CCc2conn2)cc2c1CC[C@H]2CO", "enthalpy_above_the_lowest_of_these_ev": 0.000}

### C12H9NS (±0.03 eV)

{"isomer": "C1=C(c2cccs2)[C@H]1c1ccncc1", "enthalpy_above_the_lowest_of_these_ev": 0.552}
{"isomer": "C#CCCC(=S)c1ccc(C#N)cc1", "enthalpy_above_the_lowest_of_these_ev": 0.434}
{"isomer": "CC#CCC(=S)c1ccc(C#N)cc1", "enthalpy_above_the_lowest_of_these_ev": 0.289}
{"isomer": "C(#Cc1cccs1)Cc1ccncc1", "enthalpy_above_the_lowest_of_these_ev": 0.000}

### C5H10O3Si (±0.018 eV)

{"isomer": "O=C([SiH3])/C=C/[C@H](O)CO", "enthalpy_above_the_lowest_of_these_ev": 1.093}
{"isomer": "COC(=O)CCC(=O)[SiH3]", "enthalpy_above_the_lowest_of_these_ev": 0.043}
{"isomer": "O=C(/C=C(\\O)CO)C[SiH3]", "enthalpy_above_the_lowest_of_these_ev": 0.000}

### C4H7NO3S (±0.008 eV)

{"isomer": "CC(=O)/N=C/S(C)(=O)=O", "enthalpy_above_the_lowest_of_these_ev": 0.027}
{"isomer": "CC(=O)/N=C\\S(C)(=O)=O", "enthalpy_above_the_lowest_of_these_ev": 0.000}

### C12H18F3NO (±0.012 eV)

{"isomer": "C=C(OC(F)(F)F)[C@H]1CCC[C@]2(C)NCC[C@@H]12", "enthalpy_above_the_lowest_of_these_ev": 0.332}
{"isomer": "C=C(OC(F)(F)F)[C@H]1CCC[C@@]2(C)NCC[C@H]12", "enthalpy_above_the_lowest_of_these_ev": 0.122}
{"isomer": "C=C(OC(F)(F)F)[C@H]1CCC[C@@]2(C)NCC[C@@H]12", "enthalpy_above_the_lowest_of_these_ev": 0.042}
{"isomer": "C=C(OC(F)(F)F)[C@H]1CCC[C@]2(C)NCC[C@H]12", "enthalpy_above_the_lowest_of_these_ev": 0.000}

### C4H10N2O2 (±0.016 eV)

{"isomer": "N[C@H]1C[C@H](NO)CO1", "enthalpy_above_the_lowest_of_these_ev": 1.306}
{"isomer": "NN[C@H]1CCO[C@H]1O", "enthalpy_above_the_lowest_of_these_ev": 0.767}
{"isomer": "NC[C@]1(N)COCO1", "enthalpy_above_the_lowest_of_these_ev": 0.000}

### C11H17N3O3S (±0.03 eV)

{"isomer": "CN([C@H]1C[C@@H]1C=O)[C@]1(NO)CSC[C@H]1COC#N", "enthalpy_above_the_lowest_of_these_ev": 3.856}
{"isomer": "COC(=O)n1ccc(N(CO)[C@H]2CCCCS2)n1", "enthalpy_above_the_lowest_of_these_ev": 0.398}
{"isomer": "N#C[C@H]1NC[C@H](S(N)(=O)=O)[C@@H]2CCC[C@H](C=O)[C@H]21", "enthalpy_above_the_lowest_of_these_ev": 0.055}
{"isomer": "CC(=O)Nc1cccc(S(=O)(=O)NCN(C)C)c1", "enthalpy_above_the_lowest_of_these_ev": 0.000}